Computed proton affinities of CC#Cc1cc([N+](=O)[O-])on1 (gas phase, 298.15 K, ±0.02 eV)

ion formed                     atom  proton affinity (eV)
CC#Cc1cc([N+](=O)[O-])o[nH+]1  N     8.474